**Vibrations (calculated, gas phase, harmonic)**

CCO[C@@H](c1cnnnc1/C=N\O)n1nnc(C)n1, C9H12N8O2:

Frequencies (harmonic, cm-1): 33, 44, 56, 58, 65, 79, 83, 98, 117, 165, 185, 193, 242, 261, 270, 298, 302, 352, 370, 394, 413, 430, 487, 526, 580, 617, 676, 703, 721, 726, 758, 786, 822, 848, 865, 892, 914, 925, 955, 981, 991, 1006, 1041, 1069, 1076, 1097, 1102, 1151, 1161, 1188, 1210, 1213, 1247, 1250, 1309, 1316, 1331, 1355, 1376, 1379, 1387, 1406, 1411, 1416, 1442, 1448, 1490, 1494, 1499, 1509, 1530, 1559, 1579, 1595, 1703, 3021, 3054, 3064, 3070, 3074, 3137, 3137, 3141, 3163, 3204, 3230, 3832
Zero-point energy: 6.370 eV
Entropy at 298.15 K (vibrations below 60 cm^-1 counted as 60): 579.1 J/(mol K)
Rotational constants (GHz): 0.449, 0.360, 0.266

CCO[C@@H](c1nccs1)[C@@H]1CCCC[C@@]1(C)C(C)(C)C, C17H29NOS:

Frequencies (harmonic, cm-1): 20, 44, 66, 71, 82, 103, 123, 139, 166, 183, 199, 230, 241, 253, 256, 270, 282, 290, 308, 324, 327, 339, 358, 365, 374, 380, 410, 441, 463, 486, 496, 529, 545, 557, 612, 639, 683, 694, 731, 743, 780, 795, 823, 828, 864, 883, 892, 901, 904, 922, 935, 947, 951, 966, 968, 1000, 1012, 1042, 1046, 1052, 1055, 1076, 1087, 1112, 1128, 1137, 1153, 1160, 1178, 1183, 1189, 1192, 1224, 1230, 1256, 1261, 1270, 1307, 1309, 1312, 1328, 1344, 1354, 1364, 1370, 1378, 1380, 1397, 1400, 1404, 1405, 1413, 1418, 1438, 1443, 1472, 1480, 1492, 1492, 1492, 1496, 1497, 1501, 1508, 1511, 1515, 1517, 1521, 1526, 1530, 1535, 1536, 2993, 3017, 3019, 3030, 3030, 3031, 3032, 3033, 3037, 3044, 3048, 3048, 3069, 3074, 3076, 3091, 3097, 3097, 3100, 3104, 3114, 3116, 3121, 3128, 3134, 3142, 3158, 3231, 3261
Zero-point energy: 11.908 eV
Entropy at 298.15 K (vibrations below 60 cm^-1 counted as 60): 614.7 J/(mol K)
Rotational constants (GHz): 0.405, 0.242, 0.234

CCO[C@@H](c1nccs1)[C@H]1CCCC[C@]1(C)C(C)(C)C, C17H29NOS:

Frequencies (harmonic, cm-1): 30, 38, 46, 61, 86, 118, 124, 133, 157, 180, 199, 219, 238, 254, 260, 265, 280, 291, 306, 325, 330, 349, 358, 366, 378, 382, 408, 441, 463, 490, 492, 516, 532, 549, 620, 658, 668, 692, 727, 746, 785, 797, 823, 830, 859, 882, 891, 904, 905, 917, 931, 943, 951, 963, 966, 999, 1014, 1021, 1043, 1048, 1075, 1081, 1093, 1113, 1133, 1145, 1147, 1168, 1176, 1187, 1190, 1191, 1224, 1225, 1254, 1258, 1269, 1302, 1309, 1313, 1317, 1336, 1350, 1363, 1373, 1379, 1384, 1394, 1400, 1403, 1407, 1413, 1418, 1436, 1442, 1474, 1480, 1487, 1490, 1492, 1495, 1496, 1498, 1507, 1508, 1513, 1517, 1520, 1523, 1529, 1535, 1542, 2999, 3015, 3016, 3030, 3032, 3033, 3036, 3041, 3041, 3046, 3048, 3049, 3069, 3076, 3084, 3092, 3092, 3098, 3101, 3107, 3117, 3121, 3123, 3130, 3133, 3147, 3148, 3228, 3262
Zero-point energy: 11.904 eV
Entropy at 298.15 K (vibrations below 60 cm^-1 counted as 60): 617.0 J/(mol K)
Rotational constants (GHz): 0.433, 0.231, 0.216

CCO[C@@H](c1nncs1)[C@@](N)(Cc1cccnc1)NN, C12H18N6OS:

Frequencies (harmonic, cm-1): 24, 27, 36, 53, 67, 81, 94, 99, 123, 167, 190, 215, 222, 252, 265, 269, 279, 297, 322, 325, 354, 381, 390, 411, 458, 521, 537, 588, 615, 627, 641, 654, 692, 730, 774, 800, 822, 829, 832, 838, 856, 878, 900, 914, 918, 935, 956, 973, 992, 1004, 1046, 1053, 1057, 1061, 1089, 1113, 1119, 1133, 1145, 1157, 1177, 1188, 1199, 1212, 1248, 1252, 1253, 1287, 1311, 1328, 1338, 1356, 1372, 1379, 1400, 1411, 1434, 1443, 1459, 1479, 1493, 1494, 1508, 1513, 1517, 1530, 1620, 1641, 1646, 1678, 2989, 3024, 3032, 3049, 3071, 3129, 3132, 3136, 3167, 3172, 3187, 3202, 3246, 3434, 3460, 3477, 3570, 3589
Zero-point energy: 8.458 eV
Entropy at 298.15 K (vibrations below 60 cm^-1 counted as 60): 604.6 J/(mol K)
Rotational constants (GHz): 0.428, 0.236, 0.212

CCO[C@@]1(B(O)O)C[C@@H](CBr)C[C@H](C(F)(F)F)C1, C10H17BBrF3O3:

Frequencies (harmonic, cm-1): 37, 46, 50, 58, 62, 68, 90, 120, 128, 136, 166, 204, 216, 225, 244, 260, 311, 313, 331, 368, 383, 431, 442, 474, 503, 517, 556, 576, 592, 607, 660, 662, 685, 708, 750, 824, 828, 843, 856, 911, 923, 936, 981, 994, 1022, 1032, 1041, 1092, 1103, 1116, 1129, 1136, 1147, 1161, 1170, 1189, 1192, 1203, 1217, 1258, 1274, 1302, 1306, 1314, 1321, 1339, 1346, 1373, 1379, 1405, 1411, 1418, 1433, 1435, 1445, 1482, 1488, 1493, 1496, 1504, 1507, 1535, 2987, 3016, 3044, 3045, 3048, 3048, 3059, 3069, 3079, 3085, 3108, 3111, 3127, 3135, 3156, 3816, 3845
Zero-point energy: 7.629 eV
Entropy at 298.15 K (vibrations below 60 cm^-1 counted as 60): 605.9 J/(mol K)
Rotational constants (GHz): 0.334, 0.203, 0.152

CCO[C@@]1(Br)CC[C@H](S(=O)(=O)c2ncccc2OC)N1, C12H17BrN2O4S:

Frequencies (harmonic, cm-1): 22, 33, 45, 60, 73, 87, 110, 122, 146, 170, 190, 204, 218, 240, 247, 250, 254, 286, 293, 298, 316, 333, 386, 418, 441, 462, 475, 516, 526, 545, 576, 586, 616, 670, 696, 760, 768, 813, 822, 832, 833, 842, 891, 931, 944, 957, 995, 1017, 1034, 1055, 1081, 1090, 1118, 1133, 1134, 1146, 1158, 1178, 1183, 1191, 1211, 1214, 1225, 1242, 1253, 1297, 1300, 1304, 1316, 1328, 1334, 1348, 1387, 1401, 1430, 1437, 1453, 1467, 1488, 1494, 1501, 1502, 1508, 1510, 1514, 1535, 1607, 1626, 3032, 3037, 3040, 3051, 3083, 3094, 3097, 3108, 3132, 3138, 3140, 3158, 3169, 3190, 3207, 3228, 3583
Zero-point energy: 7.968 eV
Entropy at 298.15 K (vibrations below 60 cm^-1 counted as 60): 613.3 J/(mol K)
Rotational constants (GHz): 0.376, 0.233, 0.189